**Conformers (computed, gas phase, atoms numbered as in the SMILES, hydrogens last, from a machine-learned potential, ±0.4 kJ/mol)**

O=C[C@@]1(/N=C/c2cnoc2)CN(C(=O)/C=N/O)C[C@@H]1CO:

conformer: shape | relative energy (kJ/mol)
- 1: O1-C2-C3-N4 -13°; C2-C3-N4-C5 61°; N4-C5-C6-C7 1°; C11-N12-C13-O14 1°; N12-C13-C15-N16 18°; hydrogen bond O21-H···N4 1.96 Å | 0.0
- 2: O1-C2-C3-N4 -18°; C2-C3-N4-C5 63°; N4-C5-C6-C7 -2°; C11-N12-C13-O14 1°; N12-C13-C15-N16 19° | 2.6
- 3: O1-C2-C3-N4 -14°; C2-C3-N4-C5 62°; N4-C5-C6-C7 2°; C11-N12-C13-O14 -2°; N12-C13-C15-N16 13°; hydrogen bond O21-H···N4 1.96 Å | 8.2
- 4: O1-C2-C3-N4 152°; C2-C3-N4-C5 -39°; N4-C5-C6-C7 -180°; C11-N12-C13-O14 -169°; N12-C13-C15-N16 23° | 8.6

O=C[C@@]1(/N=C/c2cnoc2)CN(C(=O)/C=N/O)C[C@H]1CO:

- 1: O1-C2-C3-N4 -9°; C2-C3-N4-C5 57°; N4-C5-C6-C7 -1°; C11-N12-C13-O14 174°; N12-C13-C15-N16 -21° | 0.0
- 2: O1-C2-C3-N4 164°; C2-C3-N4-C5 -126°; N4-C5-C6-C7 3°; C11-N12-C13-O14 173°; N12-C13-C15-N16 -25° | 2.4
- 3: O1-C2-C3-N4 -8°; C2-C3-N4-C5 60°; N4-C5-C6-C7 -179°; C11-N12-C13-O14 0°; N12-C13-C15-N16 -17° | 4.3
- 4: O1-C2-C3-N4 -6°; C2-C3-N4-C5 56°; N4-C5-C6-C7 0°; C11-N12-C13-O14 -169°; N12-C13-C15-N16 21° | 7.2

O=C[C@@]1(/N=C/c2cnoc2)CN(C(=O)/C=N\O)C[C@H]1CO:

- 1: O1-C2-C3-N4 -8°; C2-C3-N4-C5 60°; N4-C5-C6-C7 0°; C11-N12-C13-O14 3°; N12-C13-C15-N16 73° | 0.0
- 2: O1-C2-C3-N4 -4°; C2-C3-N4-C5 -45°; N4-C5-C6-C7 0°; C11-N12-C13-O14 173°; N12-C13-C15-N16 -61° | 0.6
- 3: O1-C2-C3-N4 -138°; C2-C3-N4-C5 104°; N4-C5-C6-C7 -1°; C11-N12-C13-O14 -178°; N12-C13-C15-N16 72°; hydrogen bond O21-H···N4 2.04 Å | 2.5
- 4: O1-C2-C3-N4 141°; C2-C3-N4-C5 88°; N4-C5-C6-C7 0°; C11-N12-C13-O14 -1°; N12-C13-C15-N16 72° | 4.9
- 5: O1-C2-C3-N4 -7°; C2-C3-N4-C5 57°; N4-C5-C6-C7 1°; C11-N12-C13-O14 -3°; N12-C13-C15-N16 59° | 6.0

O=C[C@@]1(/N=C\c2cnoc2)CN(C(=O)/C=N/O)C[C@H]1CO:

- 1: O1-C2-C3-N4 172°; C2-C3-N4-C5 -56°; N4-C5-C6-C7 164°; C11-N12-C13-O14 2°; N12-C13-C15-N16 18°; hydrogen bond O21-H···O1 1.95 Å | 0.0
- 2: O1-C2-C3-N4 -19°; C2-C3-N4-C5 83°; N4-C5-C6-C7 101°; C11-N12-C13-O14 178°; N12-C13-C15-N16 -9°; hydrogen bond O21-H···N4 2.10 Å | 0.1
- 3: O1-C2-C3-N4 -133°; C2-C3-N4-C5 91°; N4-C5-C6-C7 114°; C11-N12-C13-O14 175°; N12-C13-C15-N16 -8°; hydrogen bond O21-H···N4 2.05 Å | 3.1
- 4: O1-C2-C3-N4 -13°; C2-C3-N4-C5 81°; N4-C5-C6-C7 -64°; C11-N12-C13-O14 178°; N12-C13-C15-N16 -10° | 5.5
- 5: O1-C2-C3-N4 -11°; C2-C3-N4-C5 78°; N4-C5-C6-C7 -39°; C11-N12-C13-O14 0°; N12-C13-C15-N16 -18°; hydrogen bond O21-H···N4 2.06 Å | 9.6